Electron affinities of radicals (calculated, isolated molecules, 298.15 K, ±0.5 kcal/mol):

radical	anion	electron affinity (kcal/mol)
COC1CCC(Cc2nncs2)C([N]C(C)=O)N1	COC1CCC(Cc2nncs2)C([N-]C(C)=O)N1	75.8
[CH2]C(=O)NC1NC(OC)CCC1Cc1nncs1	[CH2-]C(=O)NC1NC(OC)CCC1Cc1nncs1	46.1
COC1CCC(Cc2nncs2)C(NC(C)=O)[N]1	COC1CCC(Cc2nncs2)C(NC(C)=O)[N-]1	45.7
CSC[N]C(=O)C(N)CN	CSC[N-]C(=O)C(N)CN	75.0
CSCNC(=O)[C](N)CN	CSCNC(=O)[C-](N)CN	26.3
CSCNC(=O)C([NH])CN	CSCNC(=O)C([NH-])CN	42.7
[CH2]C(=O)C(O)C(=O)OCF	[CH2-]C(=O)C(O)C(=O)OCF	62.7
CC(=O)C([O])C(=O)OCF	CC(=O)C([O-])C(=O)OCF	66.9
[CH2]C(=O)NCC(C)S	[CH2-]C(=O)NCC(C)S	41.3
CC(=O)[N]CC(C)S	CC(=O)[N-]CC(C)S	66.2
CC(=O)NCC(C)[S]	CC(=O)NCC(C)[S-]	60.9
CC[N]C(=O)CC#N	CC[N-]C(=O)CC#N	75.2
CCNC(=O)[CH]C#N	CCNC(=O)[CH-]C#N	60.3
[C]#Cc1csc(C)n1	[C-]#Cc1csc(C)n1	73.3
[NH]C(=O)c1cccc2cc(O)[nH]c12	[NH-]C(=O)c1cccc2cc(O)[nH]c12	75.9
NC(=O)c1cccc2cc([O])[nH]c12	NC(=O)c1cccc2cc([O-])[nH]c12	52.5
NC(=O)c1cccc2c1[N]C(O)=C2	NC(=O)c1cccc2cc(O)[n-]c12	65.5
CP(C[N]O)c1cnon1	CP(C[N-]O)c1cnon1	25.6
CP(CN[O])c1cnon1	CP(CN[O-])c1cnon1	30.4